# Enthalpies of isomers, computed (isolated molecules, 298.15 K)

## C6H12N2O2 (±0.2 kcal/mol)

isomer: ΔH relative to the lowest isomer listed (kcal/mol)
C=CO[C@]1(O)C[C@H](N)[C@@H]1N: 3.1
C=CO[C@]1(O)C[C@@H](N)[C@@H]1N: 2.4
C=CO[C@]1(O)C[C@H](N)[C@H]1N: 1.3
C=CO[C@]1(O)C[C@@H](N)[C@H]1N: 0.0

## C4H8BrNO2S (±0.4 kcal/mol)

CS[C@H](Br)CC[N+](=O)[O-]: 35.9
C/N=C(\CBr)S(C)(=O)=O: 1.2
C=CCNS(=O)(=O)CBr: 0.0

## C10H11NO2S (±0.2 kcal/mol)

CS[C@H](O)/C=C\C(=O)c1ccncc1: 1.8
CS[C@H](O)/C=C/C(=O)c1ccncc1: 0.0

## C13H19N3O3S (±0.3 kcal/mol)

CO[C@H]1CC[C@@H](NC(=O)c2cc3c(s2)NCOC3)NC1: 1.2
CO[C@H]1CC[C@H](NC(=O)c2cc3c(s2)NCOC3)NC1: 0.0